# Bond dissociation enthalpy by substituent, calculated (gas phase, 298.15 K, ±2 kJ/mol)

substituent: molecule | product | bond dissociation enthalpy (kJ/mol)
- carbamoyl: COc1cccc(C(=O)OCC(N)=O)c1 | COc1[c]ccc(C(=O)OCC(N)=O)c1 + [H] | 474
- methylsulfonyl: COc1cccc(C(=O)OCS(C)(=O)=O)c1 | COc1[c]ccc(C(=O)OCS(C)(=O)=O)c1 + [H] | 475
- aminomethyl: COc1cccc(C(=O)OCCN)c1 | COc1[c]ccc(C(=O)OCCN)c1 + [H] | 475
- nitro: COc1cccc(C(=O)OC[N+](=O)[O-])c1 | COc1[c]ccc(C(=O)OC[N+](=O)[O-])c1 + [H] | 475
- methyl: CCOC(=O)c1cccc(OC)c1 | CCOC(=O)c1cc[c]c(OC)c1 + [H] | 474
- ethyl: CCCOC(=O)c1cccc(OC)c1 | CCCOC(=O)c1cc[c]c(OC)c1 + [H] | 474
- acetyl: COc1cccc(C(=O)OCC(C)=O)c1 | COc1[c]ccc(C(=O)OCC(C)=O)c1 + [H] | 474
- methoxycarbonyl: COC(=O)COC(=O)c1cccc(OC)c1 | COC(=O)COC(=O)c1cc[c]c(OC)c1 + [H] | 473

- cyano: CC(=O)CC(N)CC#N | CC(=O)CC(N)[CH]C#N + [H] | 393
- dimethylamino: CC(=O)CC(N)CN(C)C | CC(=O)CC(N)[CH]N(C)C + [H] | 395
- methylsulfonyl: CC(=O)CC(N)CS(C)(=O)=O | CC(=O)CC(N)[CH]S(C)(=O)=O + [H] | 420
- trifluoromethyl: CC(=O)CC(N)CC(F)(F)F | CC(=O)CC(N)[CH]C(F)(F)F + [H] | 428
- aminomethyl: CC(=O)CC(N)CCN | CC(=O)CC(N)[CH]CN + [H] | 415
- ethynyl: C#CCC(N)CC(C)=O | C#C[CH]C(N)CC(C)=O + [H] | 377
- nitro: CC(=O)CC(N)C[N+](=O)[O-] | CC(=O)CC(N)[CH][N+](=O)[O-] + [H] | 407
- carboxy: CC(=O)CC(N)CC(=O)O | CC(=O)CC(N)[CH]C(=O)O + [H] | 404

- isopropyl: CC(C)CC#CCCl | CC(C)CC#C[CH]Cl + [H] | 363
- vinyl: C=CCC#CCCl | C=CCC#C[CH]Cl + [H] | 364
- cyclopropyl: ClCC#CCC1CC1 | Cl[CH]C#CCC1CC1 + [H] | 364
- hydroxymethyl: OCCC#CCCl | OCCC#C[CH]Cl + [H] | 365
- H: CC#CCCl | CC#C[CH]Cl + [H] | 364
- tert-butyl: CC(C)(C)CC#CCCl | CC(C)(C)CC#C[CH]Cl + [H] | 363
- acetyl: CC(=O)CC#CCCl | CC(=O)CC#C[CH]Cl + [H] | 364
- carboxy: O=C(O)CC#CCCl | O=C(O)CC#C[CH]Cl + [H] | 365